# Calculated conformers of CC(=O)C(=C=O)C[C@@H]1CO1 (isolated molecules, atoms numbered as in the SMILES, hydrogens last, machine-learned potential, ±0.1 kcal/mol)

conformer	shape	relative energy (kcal/mol)
1	C1-C2-C4-C5 -3°; C2-C4-C7-C8 79°; C4-C7-C8-C9 144°	0.00
2	C1-C2-C4-C5 -5°; C2-C4-C7-C8 79°; C4-C7-C8-C9 144°	0.02
3	C1-C2-C4-C5 0°; C2-C4-C7-C8 80°; C4-C7-C8-C9 -94°	0.55
4	C1-C2-C4-C5 -1°; C2-C4-C7-C8 -76°; C4-C7-C8-C9 -95°	0.98
5	C1-C2-C4-C5 1°; C2-C4-C7-C8 -135°; C4-C7-C8-C9 -92°	1.75